# Reaction enthalpies from bond strengths (calculated, isolated molecules, 298.15 K, bond dissociation enthalpies in kJ/mol, machine-learned potential, ±2 kJ/mol)

CC(C)(C)N1CCC(O)CC1 + ammonia (N) -> CC(C)(C)N + OC1CCNCC1: ΔH 7.4 kJ/mol
  broken: C-N in CC(C)(C)N1CCC(O)CC1 316.8, N-H in ammonia (N) 448.6
  formed: C-N in CC(C)(C)N 359.0, N-H in OC1CCNCC1 399.0

CC(C)(C)N1CCC(c2ccccc2)CC1 + hydrogen chloride (Cl) -> CC(C)(C)N1CCC(c2ccc(Cl)cc2)CC1 + hydrogen ([H][H]): ΔH 60.8 kJ/mol
  broken: C-H in CC(C)(C)N1CCC(c2ccccc2)CC1 472.0, Cl-H in hydrogen chloride (Cl) 431.1
  formed: C-Cl in CC(C)(C)N1CCC(c2ccc(Cl)cc2)CC1 406.9, H-H in hydrogen ([H][H]) 435.4

CC(C)(C)N1CCCCC1 + hydrogen peroxide (OO) -> CC(C)(C)N1CCC(O)CC1 + water (O): ΔH -273.9 kJ/mol
  broken: C-H in CC(C)(C)N1CCCCC1 414.8, O-O in hydrogen peroxide (OO) 209.5
  formed: C-O in CC(C)(C)N1CCC(O)CC1 401.8, H-O in water (O) 496.4

CC(C)C1CCN(C(=O)O)CC1 + hydrogen sulfide (S) -> CC(C)C1CCN(S)CC1 + formic acid (O=CO): ΔH 112.1 kJ/mol
  broken: N-C in CC(C)C1CCN(C(=O)O)CC1 408.1, S-H in hydrogen sulfide (S) 380.5
  formed: N-S in CC(C)C1CCN(S)CC1 264.9, C-H in formic acid (O=CO) 411.6